## Enthalpies of homolysis of O=[N+]([O-])c1cccc(OCF)c1 (computed, isolated molecules, 298.15 K, ±0.5 kcal/mol)

bond: radicals formed; enthalpy of homolysis (kcal/mol)
C-H: O=[N+]([O-])c1[c]ccc(OCF)c1 + hydrogen atom, [H]; 116.4
C-H: O=[N+]([O-])c1[c]c(OCF)ccc1 + hydrogen atom, [H]; 116.3
C-F: [CH2]Oc1cccc([N+](=O)[O-])c1 + fluorine atom, [F]; 115.3
C-H: O=[N+]([O-])c1cc[c]c(OCF)c1 + hydrogen atom, [H]; 114.2
C-H: O=[N+]([O-])c1c[c]cc(OCF)c1 + hydrogen atom, [H]; 113.7
C-H: O=[N+]([O-])c1cccc(O[CH]F)c1 + hydrogen atom, [H]; 100.4
C-O: O=[N+]([O-])c1c[c]ccc1 + [O]CF; 98.6
C-O: [O]c1cccc([N+](=O)[O-])c1 + [CH2]F; 75.9
C-N: O=[N+][O-] + FCOc1c[c]ccc1; 73.0